Reaction enthalpies from bond strengths, calculated (gas phase, 298.15 K, bond dissociation enthalpies in kJ/mol, machine-learned potential, ±2 kJ/mol)

COC(=O)NCC(=O)O + bromine, BrBr -> O=C(O)CNC(=O)OCBr + hydrogen bromide, Br
Broken: C-H in COC(=O)NCC(=O)O 415, Br-Br in bromine, BrBr 192
Formed: C-Br in O=C(O)CNC(=O)OCBr 284, H-Br in hydrogen bromide, Br 365
ΔH = 607 - 649 = -42 kJ/mol

CSNCC(=O)O + chloromethane, CCl -> dimethyl sulfide, CSC + O=C(O)CNCl
Broken: S-N in CSNCC(=O)O 268, C-Cl in chloromethane, CCl 350
Formed: S-C in dimethyl sulfide, CSC 304, N-Cl in O=C(O)CNCl 246
ΔH = 618 - 550 = 68 kJ/mol

NCNCC(=O)O + ammonia, N -> NCNC(N)C(=O)O + hydrogen, [H][H]
Broken: C-H in NCNCC(=O)O 330, N-H in ammonia, N 449
Formed: C-N in NCNC(N)C(=O)O 292, H-H in hydrogen, [H][H] 435
ΔH = 779 - 727 = 52 kJ/mol